Enthalpies of isomers of C4H8FNO3S, calculated (isolated molecules, 298.15 K, from a machine-learned potential, ±0.009 eV):

isomer                        ΔH relative to the lowest isomer listed (eV)
NS(=O)(=O)[C@@H]1OCC[C@@H]1F  0.129
NS(=O)(=O)[C@@H]1OCC[C@H]1F   0.000